Conformers, computed (isolated molecules, atoms numbered as in the SMILES, hydrogens last, ±0.4 kJ/mol)

N#CC[C@@](N)(C#N)C=O

conformer,shape,ΔE (kJ/mol)
1,C2-C3-C4-N5 -59°; C3-C4-N5-H12 -157°; C3-C4-C8-O9 131°,0.0
2,C2-C3-C4-N5 54°; C3-C4-N5-H12 -64°; C3-C4-C8-O9 -4°,1.2
3,C2-C3-C4-N5 56°; C3-C4-N5-H12 -86°; C3-C4-C8-O9 110°,5.3
4,C2-C3-C4-N5 -178°; C3-C4-N5-H12 -49°; C3-C4-C8-O9 23°,8.5

14
N#CC[C@@](N)(C#N)C=O conformer 1, 0.0 kJ/mol
N 3.1057 -0.5702 -0.1779
C 2.0101 -0.7601 0.1365
C 0.6126 -0.9490 0.5155
C -0.2676 0.1685 -0.0785
N 0.1746 1.4520 0.3920
C -0.3033 0.0259 -1.5545
N -0.3533 -0.0817 -2.7054
C -1.7126 -0.0721 0.3862
O -2.3878 0.7977 0.8590
H 0.2783 -1.9288 0.1742
H 0.5322 -0.8974 1.6006
H -0.5776 2.1262 0.3399
H 0.9749 1.7870 -0.1255
H -2.0862 -1.0981 0.2380

14
N#CC[C@@](N)(C#N)C=O conformer 2, 1.2 kJ/mol
N -2.0062 1.9574 1.1080
C -1.4443 0.9477 1.1001
C -0.6597 -0.2849 1.0604
C 0.3560 -0.2261 -0.0899
N 1.1633 0.9782 0.0193
C 1.2436 -1.3963 -0.0135
N 1.9246 -2.3307 -0.0070
C -0.3648 -0.3038 -1.4519
O -1.5484 -0.4597 -1.5662
H -0.1223 -0.3912 2.0001
H -1.3264 -1.1334 0.9242
H 0.5837 1.8025 -0.0891
H 1.8979 0.9994 -0.6755
H 0.3029 -0.1590 -2.3192

14
N#CC[C@@](N)(C#N)C=O conformer 3, 5.3 kJ/mol
N 0.7656 2.6448 1.1411
C 0.9324 1.6561 0.5666
C 1.1058 0.4015 -0.1603
C -0.2367 -0.3838 -0.2419
N -1.3410 0.3302 -0.8154
C 0.0496 -1.6137 -1.0059
N 0.3303 -2.5790 -1.5765
C -0.6023 -0.8043 1.1920
O -1.5228 -0.3145 1.7815
H 1.4460 0.6160 -1.1728
H 1.8757 -0.2006 0.3236
H -1.8063 0.8728 -0.0988
H -1.0609 0.9297 -1.5774
H 0.0645 -1.5552 1.6443

14
N#CC[C@@](N)(C#N)C=O conformer 4, 8.5 kJ/mol
N -3.0788 0.4054 0.4364
C -1.9902 0.1144 0.6920
C -0.6068 -0.2584 0.9796
C 0.3160 -0.1030 -0.2421
N 1.6962 -0.4982 -0.0033
C -0.1924 -0.8833 -1.3790
N -0.5911 -1.4975 -2.2729
C 0.4245 1.3785 -0.6571
O 0.2020 2.2653 0.1198
H -0.2280 0.3867 1.7708
H -0.5770 -1.2925 1.3194
H 2.0443 -0.0662 0.8425
H 1.7916 -1.5015 0.0735
H 0.7898 1.5503 -1.6794

c1ccc([C@@H]2CN(C3CC3)CCO2)cc1

conformer,shape,ΔE (kJ/mol)
1,C3-C4-C5-C6 85°; C6-N7-C8-C9 84°; C4 on C5 equatorial; C8 on N7 equatorial,0.0
2,C3-C4-C5-C6 174°; C6-N7-C8-C9 153°; C4 on C5 equatorial; C8 on N7 equatorial,6.8
3,C3-C4-C5-C6 89°; C6-N7-C8-C9 -151°; C4 on C5 equatorial; C8 on N7 axial,12.2
4,C3-C4-C5-C6 86°; C6-N7-C8-C9 -53°; C4 on C5 equatorial; C8 on N7 equatorial,17.3
5,C3-C4-C5-C6 90°; C6-N7-C8-C9 -149°; C4 on C5 equatorial; C8 on N7 equatorial,17.4

CC#CCOCc1ccc(Cl)cc1

conformer,shape,ΔE (kJ/mol)
1,C3-C4-O5-C6 -61°; C4-O5-C6-C7 -63°; O5-C6-C7-C8 125°,0.0
2,C3-C4-O5-C6 -67°; C4-O5-C6-C7 175°; O5-C6-C7-C8 130°,3.7
3,C3-C4-O5-C6 -64°; C4-O5-C6-C7 -175°; O5-C6-C7-C8 -152°,3.8
4,C3-C4-O5-C6 69°; C4-O5-C6-C7 -82°; O5-C6-C7-C8 -44°,4.4
5,C3-C4-O5-C6 179°; C4-O5-C6-C7 -70°; O5-C6-C7-C8 138°,6.0

CCO[C@@H]1CCO[C@H]1OCc1cc(Cl)cc2ncc(N)c(CC)c12

conformer,shape,ΔE (kJ/mol)
1,C1-C2-O3-C4 -180°; C2-O3-C4-C5 -169°; O7-C8-O9-C10 -68°; C8-O9-C10-C11 -78°; O9-C10-C11-C12 -26°,0.0
2,C1-C2-O3-C4 -177°; C2-O3-C4-C5 -73°; O7-C8-O9-C10 -61°; C8-O9-C10-C11 -64°; O9-C10-C11-C12 104°,1.4
3,C1-C2-O3-C4 -178°; C2-O3-C4-C5 -75°; O7-C8-O9-C10 -152°; C8-O9-C10-C11 -69°; O9-C10-C11-C12 109°,4.9
4,C1-C2-O3-C4 177°; C2-O3-C4-C5 53°; O7-C8-O9-C10 -67°; C8-O9-C10-C11 -175°; O9-C10-C11-C12 98°,7.2
5,C1-C2-O3-C4 176°; C2-O3-C4-C5 -167°; O7-C8-O9-C10 -164°; C8-O9-C10-C11 -100°; O9-C10-C11-C12 -23°,18.8

O=C(O)CNC(=O)OCBr

conformer,shape,ΔE (kJ/mol)
1,O1-C2-O3-H11 -1°; O1-C2-C4-N5 5°; C2-C4-N5-C6 79°; C4-N5-C6-O7 16°; N5-C6-O8-C9 -173°,0.0
2,O1-C2-O3-H11 0°; O1-C2-C4-N5 4°; C2-C4-N5-C6 88°; C4-N5-C6-O7 15°; N5-C6-O8-C9 -171°,0.2
3,O1-C2-O3-H11 -179°; O1-C2-C4-N5 -121°; C2-C4-N5-C6 -77°; C4-N5-C6-O7 5°; N5-C6-O8-C9 176°; hydrogen bond O3-H···O7 1.82 Å,7.4
4,O1-C2-O3-H11 0°; O1-C2-C4-N5 0°; C2-C4-N5-C6 180°; C4-N5-C6-O7 0°; N5-C6-O8-C9 180°,8.5
5,O1-C2-O3-H11 -1°; O1-C2-C4-N5 4°; C2-C4-N5-C6 76°; C4-N5-C6-O7 17°; N5-C6-O8-C9 -179°,9.9

16
O=C(O)CNC(=O)OCBr conformer 1, 0.0 kJ/mol
O 1.9498 -0.9408 -1.1630
C 2.1596 0.1847 -0.8043
O 3.3871 0.6903 -0.5975
C 1.0975 1.2312 -0.5411
N -0.2322 0.7094 -0.6638
C -0.7370 -0.0092 0.3717
O -0.2978 -0.0383 1.4914
O -1.8493 -0.6826 -0.0407
C -2.5539 -1.3286 0.9757
Br -3.8299 -0.1284 1.8247
H 4.0160 -0.0185 -0.7830
H 1.2374 1.6185 0.4653
H 1.2432 2.0554 -1.2372
H -0.5629 0.4485 -1.5763
H -3.1330 -2.1167 0.5163
H -1.8946 -1.6747 1.7615

16
O=C(O)CNC(=O)OCBr conformer 2, 0.2 kJ/mol
O 0.6883 1.6013 1.8843
C 0.3668 2.1753 0.8806
O -0.0376 3.4561 0.8460
C 0.3804 1.5793 -0.5101
N 0.7460 0.1929 -0.5100
C -0.2283 -0.7385 -0.3531
O -1.4124 -0.5532 -0.4632
O 0.3404 -1.9475 -0.0738
C -0.5435 -3.0268 -0.0864
Br -0.7687 -3.7321 -1.8867
H -0.0149 3.7809 1.7549
H -0.6131 1.6775 -0.9415
H 1.0680 2.1569 -1.1260
H 1.6550 -0.0641 -0.1663
H -0.0955 -3.8172 0.4984
H -1.5310 -2.7409 0.2529

16
O=C(O)CNC(=O)OCBr conformer 3, 7.4 kJ/mol
O 2.3551 0.8048 2.7554
C 1.7848 0.8125 1.7009
O 2.4309 0.6550 0.5415
C 0.2772 1.0247 1.5890
N -0.4183 -0.0696 0.9389
C -0.3908 -0.2175 -0.3935
O 0.2671 0.4661 -1.1546
O -1.1793 -1.2464 -0.7840
C -1.2916 -1.4198 -2.1703
Br -2.6748 -0.2786 -2.9107
H 1.8025 0.7123 -0.2017
H -0.1142 1.1338 2.5938
H 0.0902 1.9428 1.0305
H -0.9617 -0.7169 1.4794
H -1.6058 -2.4403 -2.3354
H -0.3714 -1.1629 -2.6792

16
O=C(O)CNC(=O)OCBr conformer 4, 8.5 kJ/mol
O -0.9602 2.7726 0.7847
C -1.1638 2.3797 -0.3331
O -1.7979 3.0948 -1.2720
C -0.7468 1.0353 -0.8622
N -0.0731 0.3178 0.1815
C 0.3966 -0.9231 -0.0420
O 0.3053 -1.5317 -1.0837
O 0.9969 -1.4105 1.0744
C 1.5035 -2.7186 0.8991
Br 2.2784 -3.2455 2.5754
H -2.0351 3.9390 -0.8680
H -1.6340 0.5055 -1.2121
H -0.1059 1.1843 -1.7325
H 0.0400 0.7597 1.0777
H 0.7107 -3.4186 0.6634
H 2.2853 -2.7406 0.1493

N[C@@H](C(=O)NCBr)C1CC1

conformer,shape,ΔE (kJ/mol)
1,H11-N1-C2-C3 -164°; N1-C2-C3-O4 -155°; C2-C3-N5-C6 -174°; C3-N5-C6-Br7 89°; N1-C2-C8-C9 160°,0.0
2,H11-N1-C2-C3 -163°; N1-C2-C3-O4 -159°; C2-C3-N5-C6 167°; C3-N5-C6-Br7 -88°; N1-C2-C8-C9 158°,0.2
3,H11-N1-C2-C3 -171°; N1-C2-C3-O4 -163°; C2-C3-N5-C6 166°; C3-N5-C6-Br7 -87°; N1-C2-C8-C9 -39°,6.5
4,H11-N1-C2-C3 -83°; N1-C2-C3-O4 163°; C2-C3-N5-C6 174°; C3-N5-C6-Br7 -91°; N1-C2-C8-C9 36°; hydrogen bond N5-H···N1 2.13 Å,6.7